# Computed conformers (isolated molecules, atoms numbered as in the SMILES, hydrogens last, ±0.4 kJ/mol)

## CC(C)(C)N(C(=O)c1ccccn1)[C@H]1CCCO1

{"conformer": "1", "shape": "C1-C2-N5-C6 -170°; C2-N5-C6-O7 -9°; N5-C6-C8-C9 146°; C2-N5-C14-C15 -75°", "relative_energy_kj_per_mol": 0.00}
{"conformer": "2", "shape": "C1-C2-N5-C6 -76°; C2-N5-C6-O7 11°; N5-C6-C8-C9 -141°; C2-N5-C14-C15 102°", "relative_energy_kj_per_mol": 0.99}
{"conformer": "3", "shape": "C1-C2-N5-C6 -76°; C2-N5-C6-O7 12°; N5-C6-C8-C9 -145°; C2-N5-C14-C15 101°", "relative_energy_kj_per_mol": 3.41}
{"conformer": "4", "shape": "C1-C2-N5-C6 -14°; C2-N5-C6-O7 154°; N5-C6-C8-C9 141°; C2-N5-C14-C15 147°", "relative_energy_kj_per_mol": 7.42}
{"conformer": "5", "shape": "C1-C2-N5-C6 52°; C2-N5-C6-O7 13°; N5-C6-C8-C9 -140°; C2-N5-C14-C15 -58°", "relative_energy_kj_per_mol": 8.88}

## CP(C)CC(=O)/N=C/CC#N

{"conformer": "1", "shape": "C1-P2-C4-C5 -61°; P2-C4-C5-O6 80°; C4-C5-N7-C8 -133°; N7-C8-C9-C10 -128°", "relative_energy_kj_per_mol": 0.00}
{"conformer": "2", "shape": "C1-P2-C4-C5 59°; P2-C4-C5-O6 -81°; C4-C5-N7-C8 137°; N7-C8-C9-C10 -134°", "relative_energy_kj_per_mol": 1.69}
{"conformer": "3", "shape": "C1-P2-C4-C5 -179°; P2-C4-C5-O6 -88°; C4-C5-N7-C8 -106°; N7-C8-C9-C10 -128°", "relative_energy_kj_per_mol": 2.28}
{"conformer": "4", "shape": "C1-P2-C4-C5 56°; P2-C4-C5-O6 -83°; C4-C5-N7-C8 -136°; N7-C8-C9-C10 -124°", "relative_energy_kj_per_mol": 2.38}
{"conformer": "5", "shape": "C1-P2-C4-C5 178°; P2-C4-C5-O6 -93°; C4-C5-N7-C8 -113°; N7-C8-C9-C10 136°", "relative_energy_kj_per_mol": 3.09}

## CP(C)CC(=O)/N=C\CC#N

{"conformer": "1", "shape": "C1-P2-C4-C5 -177°; P2-C4-C5-O6 -87°; C4-C5-N7-C8 -114°; N7-C8-C9-C10 168°", "relative_energy_kj_per_mol": 0.00}
{"conformer": "2", "shape": "C1-P2-C4-C5 -177°; P2-C4-C5-O6 -84°; C4-C5-N7-C8 -114°; N7-C8-C9-C10 160°", "relative_energy_kj_per_mol": 0.08}
{"conformer": "3", "shape": "C1-P2-C4-C5 -46°; P2-C4-C5-O6 -80°; C4-C5-N7-C8 125°; N7-C8-C9-C10 -144°", "relative_energy_kj_per_mol": 0.67}
{"conformer": "4", "shape": "C1-P2-C4-C5 163°; P2-C4-C5-O6 -104°; C4-C5-N7-C8 -112°; N7-C8-C9-C10 126°", "relative_energy_kj_per_mol": 3.49}
{"conformer": "5", "shape": "C1-P2-C4-C5 53°; P2-C4-C5-O6 -87°; C4-C5-N7-C8 -136°; N7-C8-C9-C10 138°", "relative_energy_kj_per_mol": 5.26}

## O=C(Nc1ncncc1C#CO)N[C@H]1CCc2ccccc21

{"conformer": "1", "shape": "O1-C2-N3-C4 179°; C2-N3-C4-N5 1°; O1-C2-N13-C14 0°; C2-N13-C14-C15 86°; hydrogen bond N13-H···N5 1.94 Å", "relative_energy_kj_per_mol": 0.00}
{"conformer": "2", "shape": "O1-C2-N3-C4 -180°; C2-N3-C4-N5 0°; O1-C2-N13-C14 1°; C2-N13-C14-C15 86°; hydrogen bond N13-H···N5 1.94 Å", "relative_energy_kj_per_mol": 0.00}
{"conformer": "3", "shape": "O1-C2-N3-C4 -180°; C2-N3-C4-N5 -1°; O1-C2-N13-C14 1°; C2-N13-C14-C15 81°; hydrogen bond N13-H···N5 1.94 Å", "relative_energy_kj_per_mol": 0.09}
{"conformer": "4", "shape": "O1-C2-N3-C4 177°; C2-N3-C4-N5 1°; O1-C2-N13-C14 -4°; C2-N13-C14-C15 151°; hydrogen bond N13-H···N5 1.94 Å", "relative_energy_kj_per_mol": 1.03}
{"conformer": "5", "shape": "O1-C2-N3-C4 178°; C2-N3-C4-N5 0°; O1-C2-N13-C14 -3°; C2-N13-C14-C15 142°; hydrogen bond N13-H···N5 1.94 Å", "relative_energy_kj_per_mol": 1.06}

## ON[C@]1(F)[C@H]2CCN[C@H]21

{"conformer": "1", "shape": "H10-O1-N2-C3 -123°; O1-N2-C3-F4 -62°", "relative_energy_kj_per_mol": 0.00}
{"conformer": "2", "shape": "H10-O1-N2-C3 123°; O1-N2-C3-F4 64°", "relative_energy_kj_per_mol": 3.18}
{"conformer": "3", "shape": "H10-O1-N2-C3 52°; O1-N2-C3-F4 -60°", "relative_energy_kj_per_mol": 3.72}
{"conformer": "4", "shape": "H10-O1-N2-C3 -53°; O1-N2-C3-F4 63°", "relative_energy_kj_per_mol": 7.58}
{"conformer": "5", "shape": "H10-O1-N2-C3 -122°; O1-N2-C3-F4 -61°", "relative_energy_kj_per_mol": 7.64}

## ON[C@@]1(F)[C@H]2CCN[C@H]21

{"conformer": "1", "shape": "H10-O1-N2-C3 127°; O1-N2-C3-F4 66°", "relative_energy_kj_per_mol": 0.00}
{"conformer": "2", "shape": "H10-O1-N2-C3 115°; O1-N2-C3-F4 -91°; hydrogen bond N2-H···N8 2.27 Å", "relative_energy_kj_per_mol": 2.08}
{"conformer": "3", "shape": "H10-O1-N2-C3 52°; O1-N2-C3-F4 -66°", "relative_energy_kj_per_mol": 4.24}
{"conformer": "4", "shape": "H10-O1-N2-C3 130°; O1-N2-C3-F4 61°", "relative_energy_kj_per_mol": 4.58}
{"conformer": "5", "shape": "H10-O1-N2-C3 89°; O1-N2-C3-F4 77°", "relative_energy_kj_per_mol": 7.41}